# Computed enthalpies of isomers (gas phase, 298.15 K)

## C11H15N (±0.9 kJ/mol)

isomer: relative enthalpy (kJ/mol)
Cc1ccc([C@@H]2CC[C@H]2N)cc1: 0
Cc1ccc([C@@H]2CC[C@@H]2N)cc1: 4

## C12H19NO2S (±1.1 kJ/mol)

CC(=O)[C@@H]1CC[C@]2(C(N)=O)CCC[C@@H]2SC1: 0
CC(=O)[C@@H]1CC[C@@]2(C(N)=O)CCC[C@H]2SC1: 1
CC(=O)[C@@H]1CC[C@]2(C(N)=O)CCC[C@H]2SC1: 6
CC(=O)[C@@H]1CC[C@@]2(C(N)=O)CCC[C@@H]2SC1: 9

## C8H14FNO3S (±1 kJ/mol)

OCCOCN1CC[C@@]2(F)OCS[C@@H]12: 0
OCCOCN1CC[C@@]2(F)OCS[C@H]12: 64

## C8H16FP (±1.9 kJ/mol)

CP(C)[C@H]1CC[C@H](F)CC1: 0
CP(C)C[C@@H](F)C1CCC1: 100
CP(C)[C@@H](F)CC1CCC1: 114

## C14H13NOS (±1.1 kJ/mol)

C(=N\[C@@H]1CCc2ccsc2O1)/c1ccccc1: 0
C(=N/[C@@H]1CCc2ccsc2O1)/c1ccccc1: 33

## C7H15NS (±0.8 kJ/mol)

C/N=C(\CSC)C(C)C: 0
C/N=C(/CSC)C(C)C: 1

## C5H9BrN2O (±0.8 kJ/mol)

CN(C)[C@@H]1NC(=O)[C@H]1Br: 0
CN(C)[C@@H]1NC(=O)[C@@H]1Br: 12

## C3H2F4O (±1.5 kJ/mol)

O=C(F)CC(F)(F)F: 0
O=C(CF)C(F)(F)F: 107